## Computed conformers of C=Cc1ccc(C(=O)OC)nc1 (isolated molecules, atoms numbered as in the SMILES, hydrogens last, ±0.1 kcal/mol)

conformer	shape	energy above the lowest (kcal/mol)
1	C1-C2-C3-C4 2°; C5-C6-C7-O8 2°; C6-C7-O9-C10 180°	0.00
2	C1-C2-C3-C4 -161°; C5-C6-C7-O8 1°; C6-C7-O9-C10 -179°	0.38
3	C1-C2-C3-C4 7°; C5-C6-C7-O8 180°; C6-C7-O9-C10 180°	1.34
4	C1-C2-C3-C4 0°; C5-C6-C7-O8 -32°; C6-C7-O9-C10 -16°	7.40